A distorted molecule, calculated positions (Å) and forces (kcal/mol/Å, ±0.2). Atoms in the order of the SMILES, hydrogens last

N#C[C@@](O)(CCN)C(F)(F)F

Energy above the relaxed shape: 138.5 kcal/mol

18
positions, forces
N 0.930 -1.025 -2.639 35.7 2.4 -128.3
C 0.702 -1.094 -1.550 -71.9 24.5 184.9
C -0.032 -0.891 -0.109 152.2 126.8 -12.1
O 0.949 -0.990 1.026 -209.5 -298.8 -53.2
C -0.822 0.494 0.148 71.2 -23.7 -330.7
C 0.125 1.537 -0.173 32.1 127.3 56.0
N 1.263 1.552 0.905 -100.1 -120.8 -62.9
C -0.966 -1.855 -0.052 -81.6 -220.8 173.2
F -1.985 -2.037 -0.738 -69.9 55.2 -72.0
F -0.514 -3.155 -0.025 38.1 21.2 6.3
F -1.514 -1.751 1.381 18.6 4.3 -61.8
H 1.374 -0.299 1.016 158.6 272.5 -6.1
H -1.195 0.346 0.956 -102.5 -20.0 226.1
H -1.636 0.549 -0.774 35.6 -4.8 59.7
H -0.384 2.650 -0.156 20.3 -61.1 -0.1
H 0.566 1.498 -1.148 3.8 -12.3 -9.6
H 0.870 1.965 1.649 -49.1 27.3 86.2
H 1.904 2.160 0.723 118.5 100.8 -55.5

Bond to hydrogen, length, relaxed length, force on H away from its neighbour:
O4–H12 0.811 0.980 315.3
C5–H13 0.902 1.090 248.2
C5–H14 1.231 1.089 -68.5
C6–H15 1.224 1.092 -64.0
C6–H16 1.071 1.090 10.8
N7–H17 0.937 1.012 101.0
N7–H18 0.902 1.010 163.3